**Reaction energies (calculated, gas phase, 298.15 K, ±4 kJ/mol)**

reaction: type; ΔH (kJ/mol); Gibbs energy of reaction (kJ/mol)
COC(=O)C1CNNC1OCC(=O)c1cccnc1 + ClCl (chlorine) -> COC(=O)C1CNNC1OCC(=O)c1cnccc1Cl + Cl (hydrogen chloride): chlorination of the aromatic ring; -123; -117
COC(=O)C1CNNC1OCC(=O)c1cccnc1 + CO (methanol) -> COC(=O)C1CNNC1OCC(O)(OC)c1cccnc1: addition of methanol to the carbonyl group; -34; 21